Calculated bonds broken and formed (gas phase, 298.15 K, bond dissociation enthalpies in kJ/mol, machine-learned potential, ±2 kJ/mol)

COCC=CCN(C)C + S → COCC=CCS + CNC: ΔH 8.2 kJ/mol
  broken: C-N in COCC=CCN(C)C 273.8, S-H in S 380.5
  formed: C-S in COCC=CCS 253.5, N-H in CNC 392.6

COCC=CCOC + ClCl → COCC=CCOCCl + Cl: ΔH -137.3 kJ/mol
  broken: C-H in COCC=CCOC 401.9, Cl-Cl in ClCl 242.0
  formed: C-Cl in COCC=CCOCCl 350.1, H-Cl in Cl 431.1